Geometry and vibrations (calculated, gas phase, Å, at the energy minimum)

C=C(C)[C@H]1C[C@@H]1SC, C7H12S

Frequencies (harmonic, cm-1): 45, 84, 104, 164, 187, 198, 253, 300, 378, 402, 484, 526, 693, 725, 751, 788, 910, 914, 919, 933, 975, 990, 998, 1037, 1053, 1074, 1082, 1112, 1139, 1227, 1259, 1293, 1354, 1406, 1428, 1450, 1474, 1486, 1490, 1491, 1501, 1703, 3027, 3039, 3086, 3126, 3128, 3139, 3143, 3146, 3150, 3154, 3238, 3245
Zero-point energy: 107.8 kcal/mol
Entropy at 298.15 K (vibrations below 60 cm^-1 counted as 60): 406.5 J/(mol K)
Rotational constants (GHz): 2.998, 1.066, 0.831

20
C7H12S
S -1.2477 1.2921 2.0078
C -2.4676 1.3532 0.6839
H -0.9015 -1.5723 -1.7450
H -0.7084 0.1639 -1.9087
H -0.4927 -1.2318 0.8300
H 2.5226 -1.0904 -2.0808
H 2.2170 0.1167 1.4980
H 0.2875 -0.9286 -2.8846
H 0.9469 -0.4658 2.6715
H 0.5795 1.6134 0.4166
C 2.1657 -0.9627 -1.0681
C 0.1740 0.8395 1.0568
H -3.4261 1.5984 1.1355
H -2.5402 0.3859 0.1900
C 0.3278 -0.5800 0.5520
C 0.8660 -0.7930 -0.8161
C 1.1749 -0.0910 1.6853
H -2.2114 2.1210 -0.0432
H 2.8987 -0.9856 -0.2749
C -0.1650 -0.7829 -1.9063

C=C(C)[C@H]1C[C@H]1[N+](=O)[O-], C6H9NO2

Frequencies (harmonic, cm-1): 40, 69, 122, 186, 209, 288, 328, 390, 452, 531, 546, 663, 691, 754, 806, 841, 870, 927, 944, 953, 1019, 1031, 1068, 1087, 1107, 1130, 1153, 1208, 1272, 1356, 1408, 1413, 1429, 1449, 1482, 1490, 1499, 1602, 1709, 3029, 3088, 3134, 3142, 3153, 3159, 3243, 3243, 3258
Zero-point energy: 91.5 kcal/mol
Entropy at 298.15 K (vibrations below 60 cm^-1 counted as 60): 390.8 J/(mol K)
Rotational constants (GHz): 2.402, 1.390, 1.215

18
C6H9NO2
H 2.2484 -0.5705 1.2813
O -1.9624 -1.9435 1.1216
O -1.6364 -1.2541 -0.9106
C 1.2232 0.3616 -1.6107
H -1.4656 1.1523 -1.1417
C 1.7283 -0.9922 0.4191
N -1.6841 -1.0816 0.2968
H 0.6746 1.1378 -2.1244
C -1.3549 0.2392 0.8349
H -1.6352 2.3438 0.2449
C -1.2642 1.3952 -0.1097
H -1.7301 0.3385 1.8382
H 0.4182 1.3777 1.3092
H 1.9635 -0.1869 -2.1755
H 2.4580 -1.4868 -0.2172
C 0.9914 0.0778 -0.3297
H 1.0351 -1.7441 0.8008
C -0.0078 0.8359 0.4726